# Conformers, computed (gas phase, atoms numbered as in the SMILES, hydrogens last, ±0.004 eV)

## CN(C)CC(=O)Nc1cccc(C(=O)O)c1

conformer	shape	energy above the lowest (eV)
1	C1-N2-C4-C5 -77°; N2-C4-C5-O6 157°; C4-C5-N7-C8 -179°; C5-N7-C8-C9 2°; C11-C12-C13-O14 -180°; hydrogen bond N7-H···N2 2.13 Å	0.000
2	C1-N2-C4-C5 -159°; N2-C4-C5-O6 -158°; C4-C5-N7-C8 178°; C5-N7-C8-C9 -1°; C11-C12-C13-O14 0°; hydrogen bond N7-H···N2 2.12 Å	0.013
3	C1-N2-C4-C5 -161°; N2-C4-C5-O6 -157°; C4-C5-N7-C8 179°; C5-N7-C8-C9 179°; C11-C12-C13-O14 0°; hydrogen bond N7-H···N2 2.13 Å	0.036
4	C1-N2-C4-C5 -70°; N2-C4-C5-O6 16°; C4-C5-N7-C8 -177°; C5-N7-C8-C9 -2°; C11-C12-C13-O14 179°	0.232

## C1C[C@H]2NNC[C@H]2CN1

conformer	shape	energy above the lowest (eV)
1	N4 on C3 equatorial; C6 on C7 axial	0.000
2	N4 on C3 axial; C6 on C7 equatorial	0.193
3	N4 on C3 equatorial; C6 on C7 axial	0.217
4	N4 on C3 equatorial; C6 on C7 axial	0.233

## C1C[C@H]2NNC[C@@H]2CN1

conformer	shape	energy above the lowest (eV)
1	N4 on C3 equatorial; C6 on C7 equatorial	0.000
2	differs in other angles	0.206

## N[C@]1(CO)C[C@H]([C@@H](F)N2CCC2)[C@@H](Cl)O1

conformer	shape	energy above the lowest (eV)
1	H16-N1-C2-C3 -59°; N1-C2-C3-O4 -179°; C2-C3-O4-H20 -54°; C5-C6-C7-F8 173°; C6-C7-N9-C10 173°; hydrogen bond N1-H···N9 2.17 Å	0.000
2	H16-N1-C2-C3 -64°; N1-C2-C3-O4 -60°; C2-C3-O4-H20 45°; C5-C6-C7-F8 57°; C6-C7-N9-C10 -176°	0.060
3	H16-N1-C2-C3 -50°; N1-C2-C3-O4 179°; C2-C3-O4-H20 -52°; C5-C6-C7-F8 58°; C6-C7-N9-C10 -177°	0.079
4	H16-N1-C2-C3 -57°; N1-C2-C3-O4 180°; C2-C3-O4-H20 -54°; C5-C6-C7-F8 -54°; C6-C7-N9-C10 176°	0.089
5	H16-N1-C2-C3 -176°; N1-C2-C3-O4 51°; C2-C3-O4-H20 174°; C5-C6-C7-F8 173°; C6-C7-N9-C10 173°; hydrogen bond N1-H···N9 2.29 Å	0.110